## Calculated acidities (isolated molecules, 298.15 K, ±1.9 kJ/mol)

### SCC=CC1CCC1

ion formed: atom | deprotonation enthalpy (kJ/mol)
[S-]CC=CC1CCC1: S | 1475

### NN1CCC(Cl)CC1

[NH-]N1CCC(Cl)CC1: N | 1614